## Heats of reaction (calculated, gas phase, 298.15 K, ±0.8 kcal/mol)

| reaction | type | ΔH (kcal/mol) |
| --- | --- | --- |
| CC(C)C1CCC(=O)C(C(=O)O)C1 + ClCl (chlorine) ⇌ CC(C)(Cl)C1CCC(=O)C(C(=O)O)C1 + Cl (hydrogen chloride) | chlorination of a saturated carbon | -32.7 |
| CC(C)C1CCC(=O)C(C(=O)O)C1 + C (methane) ⇌ CC (ethane) + CCC1CCC(=O)C(C(=O)O)C1 | exchange of groups with methane | 3.0 |
| CC(C)C1CCC(=O)C(C(=O)O)C1 + [H][H] (hydrogen) ⇌ CC(C)C1CCC(O)C(C(=O)O)C1 | hydrogenation of the C=O bond | -18.3 |
| CC(C)C1CCC(=O)C(C(=O)O)C1 + ClCl (chlorine) ⇌ CC(C)C1CCC(=O)C(C(=O)O)C1Cl + Cl (hydrogen chloride) | chlorination of a saturated carbon | -30.5 |